Distorted molecules, calculated positions (Å) and forces (kcal/mol/Å, ±0.2). Atoms in the order of the SMILES, hydrogens last

## CC(=O)C/C=C/C=N/c1ccc(N)cc1

Energy above the relaxed shape: 239.5 kcal/mol

C1: at (-5.257, 2.671, -2.231); force (50.6, 151.7, 117.9)
C2: at (-3.840, 2.827, -1.364); force (64.2, -82.1, -29.3)
O3: at (-2.778, 3.342, -1.716); force (-55.8, 26.0, -4.1)
C4: at (-3.549, 1.611, -0.363); force (-94.5, 101.5, 71.7)
C5: at (-2.196, 1.353, 0.066); force (-24.7, -57.1, -65.9)
C6: at (-1.786, 0.070, -0.222); force (143.2, 39.9, 92.6)
C7: at (-0.280, -0.029, 0.268); force (-5.9, -162.1, -23.7)
N8: at (0.367, -1.446, 0.351); force (-82.0, 159.6, -27.1)
C9: at (1.729, -1.415, 0.490); force (-63.3, -111.5, 41.8)
C10: at (2.568, -0.481, 0.016); force (215.9, -263.7, 176.2)
C11: at (3.920, -0.610, 0.253); force (-91.4, -198.8, 113.3)
C12: at (4.331, -2.032, 1.200); force (-69.1, 120.0, -85.7)
N13: at (5.657, -2.203, 1.426); force (-26.6, -30.7, 38.3)
C14: at (3.163, -2.866, 1.579); force (440.7, -71.7, 125.7)
C15: at (2.074, -2.688, 1.173); force (-317.6, 93.3, -116.4)
H16: at (-5.114, 1.875, -2.811); force (-1.3, -74.3, -47.1)
H17: at (-5.965, 2.747, -1.364); force (-0.9, -19.3, -34.0)
H18: at (-5.224, 3.667, -2.742); force (-13.1, -26.1, -2.8)
H19: at (-4.143, 1.972, 0.646); force (18.4, -21.7, -47.4)
H20: at (-4.098, 0.808, -0.756); force (-12.7, -32.0, -7.0)
H21: at (-1.577, 2.214, 0.212); force (14.2, -2.7, 7.2)
H22: at (-2.145, -0.946, -0.218); force (-25.7, 7.6, -16.9)
H23: at (0.279, 0.786, 0.670); force (6.5, 15.7, -1.0)
H24: at (2.160, 0.155, -0.362); force (-170.4, 307.3, -187.9)
H25: at (4.669, -0.074, 0.013); force (115.1, 90.5, -42.9)
H26: at (6.408, -1.768, 1.021); force (21.5, 59.2, -35.5)
H27: at (6.024, -3.100, 1.505); force (-5.3, -52.3, 17.2)
H28: at (3.572, -3.753, 2.170); force (-26.9, 20.4, -14.3)
H29: at (1.285, -3.382, 1.474); force (-3.3, 13.6, -12.8)

## C=C/C(C)=C/c1ccco1

Energy above the relaxed shape: 12.5 kcal/mol

C1: at (2.955, -2.014, -0.700); force (-3.2, -4.0, -4.2)
C2: at (1.655, -1.736, -0.863); force (-43.7, -47.4, -51.0)
C3: at (0.934, -0.648, -0.208); force (-4.7, -3.2, -4.0)
C4: at (1.706, 0.219, 0.740); force (2.0, -0.5, 0.2)
C5: at (-0.375, -0.504, -0.513); force (-0.7, 0.4, 0.0)
C6: at (-1.356, 0.451, -0.063); force (1.1, 0.0, 0.3)
C7: at (-2.677, 0.547, -0.396); force (-1.0, -0.3, -0.4)
C8: at (-3.203, 1.666, 0.316); force (0.6, 0.0, -0.1)
C9: at (-2.167, 2.172, 1.027); force (0.1, 0.1, 0.5)
O10: at (-1.035, 1.449, 0.813); force (-0.2, 0.3, 0.0)
H11: at (3.587, -1.429, -0.047); force (-0.7, 0.7, 0.5)
H12: at (3.413, -2.839, -1.224); force (0.4, 0.0, 0.1)
H13: at (0.953, -2.480, -1.669); force (50.8, 53.7, 58.1)
H14: at (2.516, 0.725, 0.211); force (-0.1, -0.1, 0.0)
H15: at (1.084, 0.967, 1.214); force (-0.5, -0.2, -0.3)
H16: at (2.167, -0.395, 1.515); force (-0.2, 0.2, 0.0)
H17: at (-0.795, -1.211, -1.219); force (0.5, 0.0, 0.4)
H18: at (-3.201, -0.109, -1.069); force (0.1, 0.0, 0.1)
H19: at (-4.209, 2.044, 0.300); force (-0.4, 0.1, 0.0)
H20: at (-2.070, 3.001, 1.703); force (0.0, 0.0, 0.0)